**Conformers (computed, gas phase, atoms numbered as in the SMILES, hydrogens last, ±0.1 kcal/mol)**

C#CC[C@H](C)Cc1ccccc1

{"conformer": "1", "shape": "C2-C3-C4-C5 63°; C3-C4-C6-C7 -60°; C4-C6-C7-C8 -77°", "delta_e_kcal_per_mol": 0.00}
{"conformer": "2", "shape": "C2-C3-C4-C5 -175°; C3-C4-C6-C7 61°; C4-C6-C7-C8 -89°", "delta_e_kcal_per_mol": 0.46}
{"conformer": "3", "shape": "C2-C3-C4-C5 -174°; C3-C4-C6-C7 -172°; C4-C6-C7-C8 -105°", "delta_e_kcal_per_mol": 0.64}
{"conformer": "4", "shape": "C2-C3-C4-C5 -62°; C3-C4-C6-C7 -62°; C4-C6-C7-C8 -69°", "delta_e_kcal_per_mol": 0.75}
{"conformer": "5", "shape": "C2-C3-C4-C5 -62°; C3-C4-C6-C7 -175°; C4-C6-C7-C8 -107°", "delta_e_kcal_per_mol": 0.97}

C#CC[C@H](C)OS(=O)(=O)O

{"conformer": "1", "shape": "C2-C3-C4-C5 -172°; C3-C4-O6-S7 -97°; C4-O6-S7-O8 -151°; O6-S7-O10-H18 -68°", "delta_e_kcal_per_mol": 0.00}
{"conformer": "2", "shape": "C2-C3-C4-C5 -65°; C3-C4-O6-S7 -96°; C4-O6-S7-O8 40°; O6-S7-O10-H18 -83°", "delta_e_kcal_per_mol": 0.52}
{"conformer": "3", "shape": "C2-C3-C4-C5 62°; C3-C4-O6-S7 -71°; C4-O6-S7-O8 -165°; O6-S7-O10-H18 70°", "delta_e_kcal_per_mol": 0.54}
{"conformer": "4", "shape": "C2-C3-C4-C5 -64°; C3-C4-O6-S7 -140°; C4-O6-S7-O8 -39°; O6-S7-O10-H18 85°", "delta_e_kcal_per_mol": 0.88}

C#CC[C@H](C)P(=O)(OC)OC

{"conformer": "1", "shape": "C2-C3-C4-C5 -62°; C3-C4-P6-O7 58°; C4-P6-O8-C9 176°; C4-P6-O10-C11 -107°", "delta_e_kcal_per_mol": 0.00}
{"conformer": "2", "shape": "C2-C3-C4-C5 -60°; C3-C4-P6-O7 -179°; C4-P6-O8-C9 108°; C4-P6-O10-C11 -174°", "delta_e_kcal_per_mol": 0.19}
{"conformer": "3", "shape": "C2-C3-C4-C5 -63°; C3-C4-P6-O7 60°; C4-P6-O8-C9 -176°; C4-P6-O10-C11 115°", "delta_e_kcal_per_mol": 0.40}
{"conformer": "4", "shape": "C2-C3-C4-C5 -62°; C3-C4-P6-O7 62°; C4-P6-O8-C9 -175°; C4-P6-O10-C11 117°", "delta_e_kcal_per_mol": 0.56}

C=C[C@H](C)CBr

{"conformer": "1", "shape": "C1-C2-C3-C4 -122°; C2-C3-C5-Br6 -173°", "delta_e_kcal_per_mol": 0.00}
{"conformer": "2", "shape": "C1-C2-C3-C4 5°; C2-C3-C5-Br6 -169°", "delta_e_kcal_per_mol": 0.20}
{"conformer": "3", "shape": "C1-C2-C3-C4 -119°; C2-C3-C5-Br6 64°", "delta_e_kcal_per_mol": 0.28}
{"conformer": "4", "shape": "C1-C2-C3-C4 -120°; C2-C3-C5-Br6 -65°", "delta_e_kcal_per_mol": 0.43}
{"conformer": "5", "shape": "C1-C2-C3-C4 1°; C2-C3-C5-Br6 -64°", "delta_e_kcal_per_mol": 0.55}

C=C[C@H](C)CC(C)C

{"conformer": "1", "shape": "C1-C2-C3-C4 -117°; C2-C3-C5-C6 -60°; C3-C5-C6-C7 -61°", "delta_e_kcal_per_mol": 0.00}
{"conformer": "2", "shape": "C1-C2-C3-C4 -120°; C2-C3-C5-C6 -180°; C3-C5-C6-C7 58°", "delta_e_kcal_per_mol": 0.64}
{"conformer": "3", "shape": "C1-C2-C3-C4 4°; C2-C3-C5-C6 -175°; C3-C5-C6-C7 58°", "delta_e_kcal_per_mol": 0.84}
{"conformer": "4", "shape": "C1-C2-C3-C4 123°; C2-C3-C5-C6 -178°; C3-C5-C6-C7 57°", "delta_e_kcal_per_mol": 1.13}
{"conformer": "5", "shape": "C1-C2-C3-C4 -106°; C2-C3-C5-C6 -78°; C3-C5-C6-C7 67°", "delta_e_kcal_per_mol": 2.11}

C=C[C@H](C)CC(N)=O

{"conformer": "1", "shape": "C1-C2-C3-C4 -130°; C2-C3-C5-C6 -67°; C3-C5-C6-N7 130°; C5-C6-N7-H18 -174°", "delta_e_kcal_per_mol": 0.00}
{"conformer": "2", "shape": "C1-C2-C3-C4 3°; C2-C3-C5-C6 -169°; C3-C5-C6-N7 -142°; C5-C6-N7-H18 0°", "delta_e_kcal_per_mol": 0.00}
{"conformer": "3", "shape": "C1-C2-C3-C4 4°; C2-C3-C5-C6 -63°; C3-C5-C6-N7 147°; C5-C6-N7-H18 174°", "delta_e_kcal_per_mol": 0.17}
{"conformer": "4", "shape": "C1-C2-C3-C4 -124°; C2-C3-C5-C6 -77°; C3-C5-C6-N7 80°; C5-C6-N7-H18 -169°", "delta_e_kcal_per_mol": 0.70}